Computed bond dissociation enthalpies (gas phase, 298.15 K, some bonds left out, ±2 kJ/mol):

CC(=O)NCC(Cl)CCC(C)(C)C:

bond: radicals formed; bond dissociation enthalpy (kJ/mol)
N-H: CC(=O)[N]CC(Cl)CCC(C)(C)C + [H]; 457.9
C-H: [CH2]C(C)(C)CCC(Cl)CNC(C)=O + [H]; 429.9
C-H: CC(=O)NCC(Cl)C[CH]C(C)(C)C + [H]; 419.2
C-H: [CH2]C(=O)NCC(Cl)CCC(C)(C)C + [H]; 415.3
C-H: CC(=O)NCC(Cl)[CH]CC(C)(C)C + [H]; 414.9
C-N: C[C]=O + CC(C)(C)CCC(Cl)C[NH]; 410.5
C-N: CC([NH])=O + [CH2]C(Cl)CCC(C)(C)C; 409.1
C-H: CC(=O)NC[C](Cl)CCC(C)(C)C + [H]; 408.4
C-H: CC(=O)N[CH]C(Cl)CCC(C)(C)C + [H]; 393.0
C-C: CC(=O)NC[CH]Cl + [CH2]CC(C)(C)C; 379.6
C-C: [CH2]C(Cl)CNC(C)=O + [CH2]C(C)(C)C; 377.4
C-C: [CH3] + CC(C)(C)CCC(Cl)CN[C]=O; 376.4
C-C: C[C](C)CCC(Cl)CNC(C)=O + [CH3]; 367.5
C-C: [CH2]CC(Cl)CNC(C)=O + C[C](C)C; 364.0
C-Cl: CC(=O)NC[CH]CCC(C)(C)C + [Cl]; 363.9
C-C: [CH2]NC(C)=O + CC(C)(C)CC[CH]Cl; 353.3

COC(=O)CC(C)O[N+](=O)[O-]:

C-H: [CH2]C(CC(=O)OC)O[N+](=O)[O-] + [H]; 431.1
C-O: C[O] + CC(C[C]=O)O[N+](=O)[O-]; 423.5
C-H: [CH2]OC(=O)CC(C)O[N+](=O)[O-] + [H]; 417.5
C-H: COC(=O)[CH]C(C)O[N+](=O)[O-] + [H]; 401.5
C-C: CO[C]=O + [CH2]C(C)O[N+](=O)[O-]; 393.2
C-O: [CH3] + CC(CC([O])=O)O[N+](=O)[O-]; 374.1
C-O: C[CH]CC(=O)OC + [O][N+](=O)[O-]; 351.3
N-O: COC(=O)CC(C)[O] + O=[N+][O-]; 177.1

C#CCOP(=O)(O)OC:

C-H: [C]#CCOP(=O)(O)OC + [H]; 559.4
O-P: C#CCO[P](=O)OC + [OH]; 516.9
C-C: [C]#C + [CH2]OP(=O)(O)OC; 509.0
O-H: C#CCOP([O])(=O)OC + [H]; 479.0
O-P: C#CCO[P](=O)O + C[O]; 471.5
O-P: C#CC[O] + CO[P](=O)O; 470.5
C-H: C#CCOP(=O)(O)O[CH2] + [H]; 419.6
C-O: C#CCOP([O])(=O)O + [CH3]; 382.6
C-H: C#C[CH]OP(=O)(O)OC + [H]; 366.8
C-O: C#C[CH2] + COP([O])(=O)O; 324.0

O=C(O)C1C=C([SiH3])C1:

C-H: O=C(O)C1[C]=C([SiH3])C1 + [H]; 466.2
O-H: [O]C(=O)C1C=C([SiH3])C1 + [H]; 458.1
C-O: O=[C]C1C=C([SiH3])C1 + [OH]; 455.5
C-Si: O=C(O)C1C=[C]C1 + [SiH3]; 417.4
C-H: O=C(O)C1[CH]C([SiH3])=C1 + [H]; 389.1
Si-H: O=C(O)C1C=C([SiH2])C1 + [H]; 377.4
C-H: O=C(O)[C]1C=C([SiH3])C1 + [H]; 354.2
C-C: O=[C]O + [SiH3]C1=C[CH]C1; 340.4

CC(=O)c1nccnn1:

C-H: CC(=O)c1nc[c]nn1 + [H]; 458.1
C-H: CC(=O)c1n[c]cnn1 + [H]; 440.4
C-H: [CH2]C(=O)c1nccnn1 + [H]; 399.3
C-C: C[C]=O + [c]1nccnn1; 384.8
C-C: [CH3] + O=[C]c1nccnn1; 366.9

OCC1C=CNC=C1:

C-H: OCC1[C]=CNC=C1 + [H]; 473.9
C-H: OCC1C=[C]NC=C1 + [H]; 469.7
O-H: [O]CC1C=CNC=C1 + [H]; 441.5
C-O: [OH] + [CH2]C1C=CNC=C1; 402.1
C-H: O[CH]C1C=CNC=C1 + [H]; 395.3
N-H: OCC1C=C[N]C=C1 + [H]; 345.7
C-H: OC[C]1C=CNC=C1 + [H]; 302.4
C-C: [CH2]O + [CH]1C=CNC=C1; 249.9

CCC(=O)NCOC(C)=O:

N-H: CCC(=O)[N]COC(C)=O + [H]; 461.8
C-H: [CH2]CC(=O)NCOC(C)=O + [H]; 425.9
C-O: CCC(=O)NC[O] + C[C]=O; 422.7
C-N: CCC([NH])=O + [CH2]OC(C)=O; 414.1
C-N: CC[C]=O + CC(=O)OC[NH]; 412.2
C-H: [CH2]C(=O)OCNC(=O)CC + [H]; 412.1
C-H: CCC(=O)N[CH]OC(C)=O + [H]; 411.0
C-C: CCC(=O)NCO[C]=O + [CH3]; 397.0
C-H: C[CH]C(=O)NCOC(C)=O + [H]; 390.9
C-C: [CH2]C + CC(=O)OCN[C]=O; 369.3
C-O: [CH2]NC(=O)CC + CC([O])=O; 361.9
C-C: [CH3] + [CH2]C(=O)NCOC(C)=O; 361.8

CON1CCC(C(C)C)CC1=O:

C-H: [CH2]C(C)C1CCN(OC)C(=O)C1 + [H]; 424.4
C-H: CON1C[CH]C(C(C)C)CC1=O + [H]; 418.8
C-H: [CH2]ON1CCC(C(C)C)CC1=O + [H]; 414.6
C-H: CON1CC[C](C(C)C)CC1=O + [H]; 406.9
C-H: CON1CCC([C](C)C)CC1=O + [H]; 404.7
C-H: CON1CCC(C(C)C)[CH]C1=O + [H]; 393.2
C-H: CON1[CH]CC(C(C)C)CC1=O + [H]; 386.6
C-C: C[CH]C1CCN(OC)C(=O)C1 + [CH3]; 367.3
C-C: CON1CC[CH]CC1=O + C[CH]C; 360.9
N-O: C[O] + CC(C)C1CC[N]C(=O)C1; 250.8
C-O: [CH3] + CC(C)C1CCN([O])C(=O)C1; 246.6